Deprotonation enthalpies, calculated (isolated molecules, 298.15 K, from a machine-learned potential, ±0.7 kcal/mol)

COC(=O)c1ccc2cccc(N)c2c1:

ion formed: atom, deprotonation enthalpy (kcal/mol)
- COC(=O)c1ccc2cccc([NH-])c2c1: N, 352.5

COC(=O)c1ccc2cccc(NC(C)=O)c2c1:

- COC(=O)c1ccc2cccc([N-]C(C)=O)c2c1: N, 339.7
- [CH2-]C(=O)Nc1cccc2ccc(C(=O)OC)cc12: C, 361.7

COC(=O)c1ccc2cccc(OC(C)=O)c2c1:

- [CH2-]C(=O)Oc1cccc2ccc(C(=O)OC)cc12: C, 357.5

COC(=O)c1ccc2cccc(S(C)(=O)=O)c2c1:

- [CH2-]S(=O)(=O)c1cccc2ccc(C(=O)OC)cc12: C, 358.1

COC(=O)c1ccc2cccc(S)c2c1:

- COC(=O)c1ccc2cccc([S-])c2c1: S, 330.8